A relaxed molecule: calculated positions (Å); atoms in the order of the SMILES, hydrogens last

CC(=O)C/C=C(\C)F:

atom x y z
C1 -2.14 -1.06 -0.46
C2 -1.24 -0.48 0.60
O3 -1.62 0.37 1.37
C4 0.19 -0.99 0.64
C5 0.97 -0.48 -0.55
C6 1.45 0.75 -0.62
C7 1.36 1.87 0.35
F8 2.13 1.11 -1.74
H9 -3.07 -0.51 -0.51
H10 -1.64 -1.05 -1.43
H11 -2.34 -2.11 -0.22
H12 0.63 -0.67 1.58
H13 0.18 -2.08 0.62
H14 1.14 -1.14 -1.39
H15 0.78 1.58 1.22
H16 0.87 2.72 -0.12
H17 2.35 2.18 0.66

Double bonds: C2=O3, C5=C6

Angles: C1–C2–O3 122°, C1–C2–C4 117°, O3–C2–C4 121°, C2–C4–C5 111°, C4–C5–C6 123°, C5–C6–C7 130°, C5–C6–F8 118°, C7–C6–F8 112°

C5=C6 E: C4 and F8 on opposite sides